Computed enthalpies of isomers (isolated molecules, 298.15 K)

**C11H11ClO2 (±0.2 kcal/mol)**

isomer	ΔH relative to the lowest isomer listed (kcal/mol)
CO/C=C/C(=O)Cc1ccc(Cl)cc1	0.0
CO/C=C\C(=O)Cc1ccc(Cl)cc1	3.0

**C17H32N2O2S3 (±0.3 kcal/mol)**

isomer	ΔH relative to the lowest isomer listed (kcal/mol)
NS(=O)(=O)[C@H]1CCCC[C@H]2[C@H]1NCSC[C@@H]2SCC1CCCCC1	0.0
NS(=O)(=O)[C@H]1CCCC[C@H]2[C@H]1NCSC[C@H]2SCC1CCCCC1	2.4
NS(=O)(=O)[C@H]1CCCC[C@H]2[C@@H]1NCSC[C@@H]2SCC1CCCCC1	7.1

**C12H11NO4 (±0.7 kcal/mol)**

isomer	ΔH relative to the lowest isomer listed (kcal/mol)
COC(=O)c1ccc2c(C(=O)OC)c[nH]c2c1	0.0
COC(=O)c1c[nH]c2cc(OC(C)=O)ccc12	1.6
COC(=O)c1ccc2cc(NC(C)=O)oc2c1	4.7
COC(=O)c1ccc2c(OC(C)=O)c[nH]c2c1	5.1
CC(=O)Nc1cc2ccc(OC(C)=O)cc2o1	6.8
CC(=O)Oc1ccc2c(OC(C)=O)c[nH]c2c1	6.9
CC(=O)Nc1ccc2cc(OC(C)=O)oc2c1	8.3
COC(=O)c1cc2ccc(NC(C)=O)cc2o1	9.2